**Proton affinities (calculated, isolated molecules, 298.15 K, from a machine-learned potential, ±0.6 kcal/mol)**

O=C(C1CCOC1)N1CCC2CCOC2C1:

ion formed	atom	proton affinity (kcal/mol)
[OH+]=C(C1CCOC1)N1CCC2CCOC2C1	O	230.8

O=C(C1Cc2ccccc2O1)C1(CC2CCSS2)CCNCN1:

ion formed	atom	proton affinity (kcal/mol)
O=C(C1Cc2ccccc2O1)C1(CC2CCSS2)CC[NH2+]CN1	N	229.3
O=C(C1Cc2ccccc2O1)C1(CC2CCS[SH+]2)CCNCN1	S	213.6

O=C(CBr)c1cnns1:

ion formed	atom	proton affinity (kcal/mol)
O=C(CBr)c1c[nH+]ns1	N	204.8
O=C(CBr)c1cn[nH+]s1	N	199.6
[OH+]=C(CBr)c1cnns1	O	187.5

O=C(CBr)c1nn[nH]n1:

ion formed	atom	proton affinity (kcal/mol)
O=C(CBr)c1n[nH]n[nH+]1	N	199.2
[OH+]=C(CBr)c1nn[nH]n1	O	190.6
O=C(CBr)c1nn[nH][nH+]1	N	184.2
O=C(CBr)c1n[nH][nH+]n1	N	180.1